Calculated positions (Å) and forces (kcal/mol/Å, ±0.2), distorted molecules. Atoms in the order of the SMILES, hydrogens last

**CS[C@@H]1C(=O)NC(=O)[C@H]1C(N)=O**

Energy above the relaxed shape: 14.1 kcal/mol

20
positions, forces
C -0.611 1.968 -2.687 8.0 -15.0 28.6
S 0.734 1.161 -1.717 -14.3 4.3 -4.0
C -0.268 0.256 -0.487 13.4 -6.9 -8.2
C -0.881 1.265 0.486 112.1 -116.4 28.1
O -1.706 2.029 0.314 -99.0 95.8 -19.5
N -0.204 1.031 1.718 -10.4 15.6 17.2
C 0.664 -0.025 1.752 6.5 -7.0 -26.8
O 1.337 -0.422 2.670 -2.8 5.8 13.4
C 0.698 -0.657 0.348 -76.9 26.5 10.0
C 0.201 -2.104 0.352 67.6 -6.3 67.2
N 0.869 -2.888 1.298 1.7 105.7 -41.2
O -0.604 -2.520 -0.395 -48.6 -21.4 -44.6
H -1.226 2.571 -2.033 3.4 8.7 1.2
H -1.248 1.210 -3.098 -2.8 -9.9 -10.9
H -0.105 2.531 -3.437 2.9 10.0 -12.1
H -1.031 -0.333 -1.019 5.3 4.7 7.7
H -0.420 1.587 2.551 5.0 -8.8 -11.7
H 1.669 -0.618 -0.012 44.8 -0.5 -15.0
H 0.628 -3.792 1.373 -20.9 -81.1 10.6
H 1.404 -2.391 1.979 5.0 -3.7 10.0

**CN(C)[C@@H]1C(=O)NC(=O)[C@@H]1[S@](C)=O**

Energy above the relaxed shape: 8.7 kcal/mol

25
positions, forces
C 1.150 -0.823 1.763 -0.5 0.0 -0.2
N 0.385 -1.429 0.671 0.5 -0.4 0.4
C 0.807 -2.809 0.472 0.0 0.7 -0.1
C 0.357 -0.678 -0.561 0.6 1.7 0.7
C 1.611 0.126 -0.920 -0.1 -0.1 0.0
O 2.759 -0.195 -0.757 0.1 0.1 0.0
N 1.182 1.292 -1.534 -0.3 -0.4 0.1
C -0.186 1.455 -1.578 2.4 -0.2 2.1
O -0.764 2.334 -2.166 -0.7 0.3 -0.6
C -0.793 0.340 -0.744 116.9 57.9 64.3
S -1.382 1.046 0.845 1.7 0.7 0.8
C -2.771 1.956 0.166 0.4 0.5 0.1
O -0.373 2.055 1.253 -0.1 0.5 0.5
H 2.229 -0.932 1.617 0.2 0.0 -0.1
H 0.920 0.235 1.857 0.0 -0.1 -0.1
H 0.865 -1.318 2.690 0.0 -0.1 0.1
H 0.684 -3.348 1.409 0.0 -0.1 0.3
H 0.178 -3.286 -0.278 -0.2 -0.2 -0.3
H 1.856 -2.889 0.162 0.2 -0.1 -0.1
H 0.255 -1.396 -1.378 -0.4 -0.3 -0.4
H 1.816 1.961 -1.940 0.4 0.3 -0.2
H -1.561 -0.036 -1.172 -120.6 -59.9 -67.1
H -2.423 2.637 -0.606 -0.1 0.1 0.0
H -3.192 2.502 1.008 0.1 -0.3 -0.2
H -3.505 1.254 -0.225 -0.4 -0.5 -0.2